**Geometry, computed (isolated molecules, Å, at the energy minimum)**

18
C5H7FN4O
H 2.37 0.22 -1.34
C 0.64 -0.48 2.29
H 1.38 -0.81 3.01
H 1.96 -1.48 -1.10
N 0.98 -0.54 1.01
O -2.56 0.78 2.24
C 1.65 -0.56 -1.59
F -0.14 1.73 -2.36
C -1.38 0.34 1.84
N 0.31 -0.19 -1.16
C -0.55 0.43 -2.11
H -2.56 0.73 3.21
H -1.56 0.47 -1.72
N -0.52 -0.05 2.78
C 0.02 -0.12 0.17
H -0.49 -0.10 -3.05
N -1.18 0.33 0.53
H 1.63 -0.69 -2.66
SMILES: CN(CF)c1ncnc(O)n1

40
C14H21N3O2
H 3.03 0.78 -1.52
N 3.34 -1.24 -1.28
H -3.73 -0.87 -1.04
C -3.05 0.21 0.67
H -0.44 -0.40 -1.39
C 2.83 0.01 -0.76
H -2.66 1.45 2.40
H 0.72 0.51 -2.39
C -5.55 1.45 0.64
C -0.14 1.16 1.16
H 4.90 -0.63 -2.56
O 4.20 -3.30 -0.78
H 4.25 -2.25 -2.83
H 1.74 0.50 2.13
H 3.31 -0.82 -3.32
C 3.99 -1.23 -2.57
C 0.99 1.17 0.17
H -0.77 2.04 1.16
C 3.53 -2.33 -0.46
H 1.58 2.31 1.99
H -1.23 -0.09 2.53
C -4.62 1.78 1.61
O -1.87 -0.47 0.60
H -4.85 2.52 2.36
C -3.99 -0.12 -0.30
H -5.95 0.22 -1.07
H 0.95 -1.24 -2.12
N 1.40 -0.05 -0.46
C -5.23 0.49 -0.32
H -6.52 1.93 0.63
H 1.05 2.06 -0.45
H 2.06 -1.69 0.78
H 2.91 -3.09 1.27
C 0.61 -0.31 -1.66
C -3.36 1.17 1.64
H -0.13 -0.95 1.46
N 2.93 -2.21 0.78
H 3.34 0.29 0.16
C 1.28 1.34 1.63
C -0.84 -0.13 1.52
SMILES: CN(CN(C)[C@@H]1C[C@@H]1COc1ccccc1)C(N)=O

28
C6H16ClN4P
H -0.23 1.41 1.23
H 1.90 0.38 1.92
C -0.13 1.06 0.20
H -1.55 0.20 -1.91
C -3.55 -0.87 0.67
H -0.38 -2.76 1.29
H -0.22 -0.72 -1.65
H 3.31 0.55 -1.78
H 1.34 1.69 -2.31
H -2.05 -3.18 1.64
H -3.98 0.13 0.68
H -1.56 -2.83 -0.04
P -1.83 -0.80 1.29
H 1.19 -1.04 1.12
C 1.83 -0.16 0.97
N -1.05 -0.02 0.00
C -1.41 -2.56 1.01
N 1.25 0.66 -0.09
H -0.36 1.89 -0.48
H -3.59 -1.28 -0.34
Cl 2.29 3.00 0.82
H -4.15 -1.50 1.33
H 4.06 2.16 -1.30
N -1.16 -0.52 -1.31
N 1.95 2.30 -1.78
C 2.07 1.75 -0.45
H 2.82 -0.49 0.68
C 3.18 1.55 -1.39
SMILES: CN(CN(N)P(C)C)[C@@]1(Cl)CN1

37
C10H18F3N3O3
H -0.19 -2.13 -1.64
H -0.67 4.39 -2.84
C 0.66 -1.47 -1.76
H -0.49 -1.24 2.42
N -1.17 -0.06 0.77
H -1.85 -0.81 -1.03
H -1.76 -2.03 0.25
O 1.02 -1.80 0.60
C 1.07 1.01 1.05
H 2.53 1.83 -0.36
C 0.07 0.33 0.10
C 1.01 -0.78 -0.46
H -1.39 2.54 0.45
C -0.28 1.30 -1.04
F 1.81 -3.49 1.67
N -1.08 3.63 -1.19
N -3.40 -0.78 0.43
C 2.37 0.95 0.27
H -0.94 0.82 -1.76
H 0.62 1.57 -1.61
H -2.15 -0.63 2.48
C -0.94 2.54 -0.54
F 2.73 -2.98 -0.21
O -0.52 3.52 -2.47
H -3.98 -1.51 0.05
H -0.81 0.47 2.77
H 3.24 0.80 0.90
H 0.78 2.03 1.31
C 2.13 -2.48 0.87
F 3.05 -1.74 1.51
O 2.25 -0.19 -0.61
C -1.13 -0.39 2.19
H 0.45 -0.74 -2.54
C -2.01 -0.98 0.03
H 1.17 0.43 1.96
H 1.52 -2.06 -2.08
H -3.73 0.11 0.08
SMILES: CN(CN)[C@@]1(C/C=N\O)CCO[C@@]1(C)OC(F)(F)F